Reaction enthalpies from bond strengths (computed, isolated molecules, 298.15 K, bond dissociation enthalpies in kcal/mol, ±0.6 kcal/mol):

NC(=O)CCCCCBr + hydrogen fluoride (F) → NF + O=CCCCCCBr; broken N-C in NC(=O)CCCCCBr 98.9, F-H in hydrogen fluoride (F) 136.3; formed N-F in NF 69.7, C-H in O=CCCCCCBr 89.2; ΔH 235.2 - 158.9 = 76.3 kcal/mol

Nc1ccc(CC(=O)Cc2ccc(F)cc2)cc1 + hydrogen chloride (Cl) → Fc1ccc(CCl)cc1 + Nc1ccc(CC=O)cc1; broken C-C in Nc1ccc(CC(=O)Cc2ccc(F)cc2)cc1 73.5, Cl-H in hydrogen chloride (Cl) 103.0; formed C-Cl in Fc1ccc(CCl)cc1 71.6, C-H in Nc1ccc(CC=O)cc1 89.4; ΔH 176.5 - 161.0 = 15.5 kcal/mol